## Tautomers (calculated, isolated molecules, 298.15 K, machine-learned potential, ±0.5 kcal/mol)

tautomer A           tautomer B           ΔH (A to B) (kcal/mol)  ΔG (A to B) (kcal/mol)  B at equilibrium (%)
CSC=C(O)N(C)C=C(O)O  CSCC(=O)N(C)CC(=O)O  -40.3                   -40.0                   >99
CSC=C(O)N(C)CC(=O)O  CSCC(=O)N(C)CC(=O)O  -17.7                   -17.8                   >99
CSCC(=O)N(C)C=C(O)O  CSCC(=O)N(C)CC(=O)O  -20.2                   -20.4                   >99